# Conformers (calculated, gas phase, atoms numbered as in the SMILES, hydrogens last, ±0.4 kJ/mol)

## CN(C=O)CCC(=O)O

conformer: shape | energy above the lowest (kJ/mol)
- 1: C1-N2-C3-O4 175°; C1-N2-C5-C6 114°; N2-C5-C6-C7 -68°; C5-C6-C7-O8 -9°; C6-C7-O9-H18 179° | 0.00
- 2: C1-N2-C3-O4 175°; C1-N2-C5-C6 -93°; N2-C5-C6-C7 176°; C5-C6-C7-O8 -5°; C6-C7-O9-H18 180° | 6.54
- 3: C1-N2-C3-O4 -171°; C1-N2-C5-C6 69°; N2-C5-C6-C7 56°; C5-C6-C7-O8 -89°; C6-C7-O9-H18 -173° | 7.16
- 4: C1-N2-C3-O4 0°; C1-N2-C5-C6 63°; N2-C5-C6-C7 52°; C5-C6-C7-O8 -124°; C6-C7-O9-H18 -178° | 7.98
- 5: C1-N2-C3-O4 -1°; C1-N2-C5-C6 70°; N2-C5-C6-C7 178°; C5-C6-C7-O8 -2°; C6-C7-O9-H18 180° | 8.70

18
CN(C=O)CCC(=O)O conformer 1, 0.00 kJ/mol
C 0.81 -1.85 0.46
N 0.59 -0.47 0.83
C 0.22 -0.11 2.08
O 0.11 1.05 2.45
C 0.94 0.59 -0.11
C -0.28 1.35 -0.60
C -1.17 0.52 -1.47
O -0.92 -0.58 -1.91
O -2.33 1.16 -1.75
H 0.23 -2.11 -0.42
H 0.50 -2.49 1.29
H 1.86 -2.04 0.26
H 0.02 -0.97 2.73
H 1.46 0.13 -0.95
H 1.61 1.29 0.38
H -0.85 1.74 0.24
H 0.03 2.22 -1.19
H -2.83 0.57 -2.33

18
CN(C=O)CCC(=O)O conformer 2, 6.54 kJ/mol
C -2.28 0.32 0.27
N -1.15 0.31 -0.63
C -1.03 1.20 -1.64
O -0.06 1.29 -2.36
C -0.06 -0.61 -0.37
C 1.04 0.05 0.44
C 2.13 -0.92 0.80
O 2.11 -2.10 0.56
O 3.15 -0.32 1.44
H -2.79 -0.64 0.27
H -2.99 1.08 -0.05
H -1.97 0.55 1.29
H -1.91 1.85 -1.74
H 0.35 -0.94 -1.33
H -0.45 -1.48 0.15
H 1.48 0.88 -0.11
H 0.65 0.47 1.37
H 3.79 -1.01 1.64

18
CN(C=O)CCC(=O)O conformer 3, 7.16 kJ/mol
C -0.91 -0.32 1.82
N -0.27 0.59 0.89
C -0.99 1.56 0.28
O -0.57 2.27 -0.62
C 1.05 0.28 0.41
C 1.08 -0.94 -0.53
C 0.13 -0.73 -1.67
O -1.03 -1.03 -1.66
O 0.72 -0.10 -2.71
H -1.10 -1.29 1.36
H -1.86 0.10 2.14
H -0.28 -0.46 2.70
H -2.00 1.67 0.70
H 1.70 0.08 1.26
H 1.42 1.16 -0.12
H 2.10 -1.07 -0.90
H 0.77 -1.84 0.00
H 0.02 0.10 -3.34

18
CN(C=O)CCC(=O)O conformer 4, 7.98 kJ/mol
C -1.39 -0.72 1.16
N -0.01 -0.72 0.73
C 0.99 -0.56 1.64
O 0.82 -0.40 2.84
C 0.29 -0.90 -0.67
C -0.26 0.23 -1.54
C 0.16 1.58 -1.03
O -0.58 2.48 -0.73
O 1.50 1.67 -0.91
H -1.91 0.18 0.81
H -1.41 -0.74 2.24
H -1.90 -1.60 0.76
H 1.98 -0.59 1.18
H -0.12 -1.85 -1.02
H 1.38 -0.95 -0.78
H 0.11 0.11 -2.56
H -1.35 0.22 -1.56
H 1.69 2.55 -0.56

## CN(C=O)CCF

- 1: C1-N2-C3-O4 -177°; C1-N2-C5-C6 91°; N2-C5-C6-F7 -64° | 0.00
- 2: C1-N2-C3-O4 -178°; C1-N2-C5-C6 93°; N2-C5-C6-F7 -175° | 7.34

15
CN(C=O)CCF conformer 1, 0.00 kJ/mol
C -0.05 1.67 0.42
N -0.01 0.50 -0.42
C -0.77 0.39 -1.54
O -0.81 -0.59 -2.25
C 0.81 -0.64 -0.04
C 0.05 -1.64 0.79
F -0.33 -1.06 2.00
H 0.95 2.11 0.51
H -0.41 1.42 1.42
H -0.71 2.41 -0.02
H -1.35 1.30 -1.75
H 1.67 -0.27 0.52
H 1.15 -1.13 -0.94
H 0.67 -2.50 1.02
H -0.86 -1.96 0.28

15
CN(C=O)CCF conformer 2, 7.34 kJ/mol
C 0.60 -1.42 0.81
N -0.30 -0.34 0.47
C -1.64 -0.51 0.42
O -2.44 0.36 0.12
C 0.25 0.96 0.15
C 0.48 1.10 -1.34
F 1.11 2.31 -1.59
H 1.19 -1.17 1.69
H 1.28 -1.65 -0.02
H 0.01 -2.31 1.02
H -1.95 -1.53 0.71
H 1.20 1.08 0.68
H -0.44 1.73 0.48
H -0.47 1.09 -1.87
H 1.12 0.30 -1.72

## CN(C=O)CCN

- 1: C1-N2-C3-O4 179°; C1-N2-C5-C6 -78°; N2-C5-C6-N7 -59°; C5-C6-N7-H16 65° | 0.00
- 2: C1-N2-C3-O4 -177°; C1-N2-C5-C6 95°; N2-C5-C6-N7 -65°; C5-C6-N7-H16 -76° | 0.64
- 3: C1-N2-C3-O4 -176°; C1-N2-C5-C6 -106°; N2-C5-C6-N7 57°; C5-C6-N7-H16 -75° | 1.23
- 4: C1-N2-C3-O4 -176°; C1-N2-C5-C6 88°; N2-C5-C6-N7 -180°; C5-C6-N7-H16 -70° | 2.52
- 5: C1-N2-C3-O4 -177°; C1-N2-C5-C6 85°; N2-C5-C6-N7 179°; C5-C6-N7-H16 -60° | 3.66

17
CN(C=O)CCN conformer 1, 0.00 kJ/mol
C 0.45 0.46 -1.78
N 0.41 0.67 -0.35
C 0.00 1.85 0.18
O -0.08 2.09 1.37
C 0.81 -0.42 0.52
C -0.26 -1.49 0.67
N -1.54 -1.02 1.20
H 1.45 0.17 -2.09
H 0.18 1.38 -2.29
H -0.25 -0.32 -2.09
H -0.25 2.59 -0.59
H 1.03 0.02 1.49
H 1.73 -0.86 0.12
H 0.13 -2.27 1.33
H -0.45 -1.97 -0.29
H -1.96 -0.38 0.54
H -1.38 -0.48 2.04

17
CN(C=O)CCN conformer 2, 0.64 kJ/mol
C -1.05 -1.19 0.98
N 0.25 -0.60 0.73
C 1.04 -0.18 1.74
O 2.12 0.37 1.59
C 0.70 -0.39 -0.63
C 0.41 1.01 -1.14
N -1.03 1.24 -1.24
H -1.84 -0.58 0.54
H -1.21 -1.26 2.05
H -1.10 -2.19 0.55
H 0.61 -0.38 2.73
H 1.77 -0.57 -0.66
H 0.21 -1.13 -1.27
H 0.94 1.15 -2.09
H 0.83 1.72 -0.43
H -1.41 0.76 -2.05
H -1.23 2.22 -1.37

17
CN(C=O)CCN conformer 3, 1.23 kJ/mol
C 0.23 -1.33 1.33
N 0.46 -0.02 0.75
C 1.68 0.55 0.75
O 1.92 1.67 0.34
C -0.68 0.76 0.30
C -0.79 0.80 -1.21
N -0.89 -0.56 -1.75
H -0.36 -1.25 2.25
H 1.19 -1.78 1.58
H -0.30 -1.97 0.63
H 2.46 -0.11 1.16
H -0.58 1.78 0.68
H -1.58 0.31 0.72
H 0.05 1.37 -1.61
H -1.71 1.33 -1.48
H 0.03 -1.00 -1.71
H -1.14 -0.53 -2.72

17
CN(C=O)CCN conformer 4, 2.52 kJ/mol
C -1.80 0.58 -0.88
N -0.38 0.30 -0.95
C 0.18 -0.29 -2.03
O 1.35 -0.60 -2.13
C 0.44 0.57 0.21
C 0.49 -0.61 1.17
N 1.34 -0.25 2.31
H -1.97 1.64 -0.71
H -2.26 0.29 -1.82
H -2.27 0.01 -0.08
H -0.54 -0.44 -2.85
H 1.45 0.80 -0.14
H 0.05 1.45 0.72
H 0.84 -1.49 0.62
H -0.51 -0.82 1.54
H 2.30 -0.19 2.01
H 1.30 -0.97 3.02

## CN(C=O)CN

- 1: C1-N2-C3-O4 -170°; C1-N2-C5-N6 92°; N2-C5-N6-H13 62° | 0.00
- 2: C1-N2-C3-O4 -166°; C1-N2-C5-N6 78°; N2-C5-N6-H13 -165° | 1.67

14
CN(C=O)CN conformer 1, 0.00 kJ/mol
C 1.24 -0.52 -0.88
N 0.10 -0.49 -0.01
C -1.02 -1.21 -0.28
O -2.07 -1.10 0.32
C 0.02 0.52 1.04
N -0.67 1.74 0.69
H 1.36 0.43 -1.41
H 1.12 -1.30 -1.62
H 2.16 -0.71 -0.32
H -0.89 -1.91 -1.11
H -0.50 0.07 1.89
H 1.04 0.76 1.33
H -1.63 1.53 0.47
H -0.25 2.19 -0.11

14
CN(C=O)CN conformer 2, 1.67 kJ/mol
C -1.35 -0.26 -0.89
N -0.02 0.20 -0.53
C 1.07 -0.16 -1.26
O 2.22 -0.01 -0.90
C 0.19 0.69 0.81
N 0.31 -0.42 1.74
H -1.69 -1.02 -0.19
H -2.05 0.57 -0.88
H -1.32 -0.68 -1.89
H 0.80 -0.59 -2.24
H 1.07 1.33 0.78
H -0.68 1.29 1.09
H 0.22 -0.10 2.69
H 1.23 -0.83 1.65

## CN(C=O)COC(F)(F)F

- 1: C1-N2-C3-O4 4°; C1-N2-C5-O6 67°; N2-C5-O6-C7 83°; C5-O6-C7-F8 176° | 0.00
- 2: C1-N2-C3-O4 -6°; C1-N2-C5-O6 -72°; N2-C5-O6-C7 166°; C5-O6-C7-F8 -63° | 0.76
- 3: C1-N2-C3-O4 6°; C1-N2-C5-O6 71°; N2-C5-O6-C7 -174°; C5-O6-C7-F8 -58° | 0.88
- 4: C1-N2-C3-O4 -177°; C1-N2-C5-O6 64°; N2-C5-O6-C7 82°; C5-O6-C7-F8 56° | 1.83
- 5: C1-N2-C3-O4 -174°; C1-N2-C5-O6 70°; N2-C5-O6-C7 -172°; C5-O6-C7-F8 62° | 3.59

16
CN(C=O)COC(F)(F)F conformer 1, 0.00 kJ/mol
C -1.11 -0.28 1.60
N -0.64 -0.59 0.26
C -0.03 -1.79 0.00
O 0.09 -2.69 0.80
C -0.66 0.43 -0.72
O 0.27 1.50 -0.46
C 1.54 1.29 -0.85
F 2.23 2.39 -0.61
F 2.13 0.28 -0.20
F 1.63 1.01 -2.16
H -0.56 0.57 2.01
H -0.94 -1.15 2.22
H -2.17 -0.04 1.58
H 0.32 -1.86 -1.04
H -1.62 0.94 -0.73
H -0.46 0.00 -1.70

16
CN(C=O)COC(F)(F)F conformer 2, 0.76 kJ/mol
C 1.82 0.11 -0.65
N 0.93 -0.40 0.38
C 1.34 -0.46 1.68
O 2.46 -0.20 2.06
C -0.43 -0.57 0.06
O -1.04 0.75 -0.04
C -2.25 0.76 -0.62
F -2.21 0.34 -1.89
F -3.13 -0.03 0.01
F -2.71 1.99 -0.60
H 1.69 -0.47 -1.56
H 1.62 1.16 -0.85
H 2.84 0.01 -0.29
H 0.54 -0.79 2.36
H -0.93 -1.12 0.85
H -0.55 -1.07 -0.89

16
CN(C=O)COC(F)(F)F conformer 3, 0.88 kJ/mol
C 1.30 -1.39 -0.56
N 0.60 -0.73 0.53
C 0.14 -1.46 1.59
O 0.36 -2.64 1.76
C 0.14 0.59 0.35
O -0.98 0.56 -0.58
C -1.44 1.77 -0.94
F -1.84 2.49 0.11
F -0.51 2.50 -1.57
F -2.46 1.60 -1.75
H 1.69 -2.33 -0.18
H 0.62 -1.58 -1.39
H 2.11 -0.75 -0.90
H -0.44 -0.86 2.30
H -0.20 1.00 1.30
H 0.92 1.22 -0.08

16
CN(C=O)COC(F)(F)F conformer 4, 1.83 kJ/mol
C 1.15 1.43 -0.60
N 0.89 0.16 0.06
C 1.48 -1.00 -0.35
O 1.26 -2.09 0.12
C -0.11 0.12 1.07
O -1.43 0.41 0.55
C -2.08 -0.61 -0.02
F -2.20 -1.67 0.78
F -3.30 -0.19 -0.34
F -1.49 -1.04 -1.14
H 0.26 1.80 -1.09
H 1.49 2.17 0.13
H 1.93 1.28 -1.34
H 2.21 -0.83 -1.16
H 0.04 0.91 1.79
H -0.09 -0.86 1.54

## CN(C=O)CS(C)(=O)=O

- 1: C1-N2-C3-O4 -178°; C1-N2-C5-S6 84°; N2-C5-S6-C7 68° | 0.00
- 2: C1-N2-C3-O4 -2°; C1-N2-C5-S6 75°; N2-C5-S6-C7 61° | 12.07
- 3: C1-N2-C3-O4 -3°; C1-N2-C5-S6 102°; N2-C5-S6-C7 -56° | 18.32
- 4: C1-N2-C3-O4 -4°; C1-N2-C5-S6 -79°; N2-C5-S6-C7 -179° | 19.36

18
CN(C=O)CS(C)(=O)=O conformer 1, 0.00 kJ/mol
C 2.08 -0.64 -0.26
N 0.79 -0.65 0.41
C 0.10 -1.80 0.61
O -1.00 -1.86 1.14
C 0.24 0.58 0.89
S -0.65 1.51 -0.36
C -2.07 0.53 -0.71
O 0.17 1.55 -1.54
O -1.07 2.73 0.27
H 2.04 -0.01 -1.14
H 2.33 -1.66 -0.55
H 2.85 -0.26 0.42
H 0.63 -2.69 0.25
H 1.03 1.26 1.22
H -0.45 0.38 1.71
H -1.76 -0.44 -1.10
H -2.62 1.08 -1.46
H -2.65 0.41 0.20

18
CN(C=O)CS(C)(=O)=O conformer 2, 12.07 kJ/mol
C -2.09 0.14 -0.10
N -0.88 -0.66 -0.05
C -0.71 -1.57 0.96
O -1.49 -1.75 1.86
C 0.14 -0.48 -1.02
S 1.13 1.01 -0.78
C 1.86 0.77 0.81
O 2.16 0.99 -1.78
O 0.23 2.13 -0.68
H -2.41 0.23 -1.14
H -1.92 1.14 0.30
H -2.85 -0.36 0.49
H 0.23 -2.14 0.85
H 0.84 -1.32 -1.03
H -0.27 -0.35 -2.03
H 1.08 0.69 1.56
H 2.50 -0.12 0.79
H 2.46 1.66 0.99

18
CN(C=O)CS(C)(=O)=O conformer 3, 18.32 kJ/mol
C -1.86 -0.03 -0.56
N -0.51 0.36 -0.92
C -0.01 0.04 -2.15
O -0.61 -0.59 -2.99
C 0.28 1.12 0.00
S 1.50 0.16 0.91
C 0.58 -1.11 1.72
O 2.36 -0.46 -0.05
O 2.05 1.04 1.91
H -2.47 0.85 -0.37
H -1.87 -0.66 0.33
H -2.27 -0.58 -1.39
H 1.01 0.43 -2.30
H -0.35 1.63 0.73
H 0.90 1.87 -0.50
H 1.31 -1.68 2.28
H -0.15 -0.66 2.39
H 0.11 -1.74 0.97

18
CN(C=O)CS(C)(=O)=O conformer 4, 19.36 kJ/mol
C 1.98 0.99 -0.44
N 1.31 -0.12 0.22
C 1.74 -0.54 1.44
O 2.71 -0.10 2.01
C 0.10 -0.64 -0.32
S -1.31 0.41 0.13
C -2.68 -0.43 -0.59
O -1.15 1.67 -0.53
O -1.43 0.35 1.56
H 1.97 0.83 -1.52
H 1.48 1.94 -0.23
H 3.00 1.03 -0.08
H 1.13 -1.36 1.85
H -0.11 -1.62 0.08
H 0.14 -0.68 -1.41
H -3.56 0.16 -0.34
H -2.76 -1.43 -0.16
H -2.55 -0.47 -1.67